Computed proton affinities of Sc1cccc(NCCl)c1 (gas phase, 298.15 K, from a machine-learned potential, ±0.02 eV)

ion formed	atom	proton affinity (eV)
Sc1cccc([NH2+]CCl)c1	N	8.982
[SH2+]c1cccc(NCCl)c1	S	8.299